**Enthalpies of isomers (calculated, isolated molecules, 298.15 K)**

C7H12O (±1.5 kJ/mol)

isomer	ΔH relative to the lowest isomer listed (kJ/mol)
OCCC1=CCCC1	0
C[C@H]1CCC=C1CO	0
CO[C@H]1CCC=C1C	30
COCC1=CCCC1	47

C6H8FN (±0.8 kJ/mol)

isomer	ΔH relative to the lowest isomer listed (kJ/mol)
CC#C[C@H]1N[C@@H]1CF	0
CC#C[C@H]1N[C@H]1CF	4

C6H8N2 (±0.8 kJ/mol)

isomer	ΔH relative to the lowest isomer listed (kJ/mol)
N#C[C@H]1C[C@@H]1/C=C\N	0
N#C[C@H]1C[C@H]1/C=C\N	2
N#C[C@H]1C[C@H]1/C=C/N	5
N#C[C@H]1C[C@@H]1/C=C/N	5

C16H13N5O3 (±1.4 kJ/mol)

isomer	ΔH relative to the lowest isomer listed (kJ/mol)
Nc1c(/C=N/c2ccc3c(c2)CCC3)oc2ncc([N+](=O)[O-])nc12	0
Nc1c(/C=N\c2ccc3c(c2)CCC3)oc2ncc([N+](=O)[O-])nc12	23

C11H10F3N5O3S (±4 kJ/mol)

isomer	ΔH relative to the lowest isomer listed (kJ/mol)
CO[C@H](Oc1cncc(C(=O)CS)n1)c1[nH]nnc1C(F)(F)F	0
C=C(c1c([C@H](C)c2nnno2)noc1SC/C=N/O)C(F)(F)F	339

C2H5FOSi (±1 kJ/mol)

isomer	ΔH relative to the lowest isomer listed (kJ/mol)
O=C(F)C[SiH3]	0
O=C([SiH3])CF	117